Deprotonation enthalpies (computed, gas phase, 298.15 K, ±2 kJ/mol)

C#Cc1cccnc1-c1ccc(N)cc1:

| ion formed | atom | deprotonation enthalpy (kJ/mol) |
| --- | --- | --- |
| C#Cc1cccnc1-c1ccc([NH-])cc1 | N | 1490.5 |
| [C-]#Cc1cccnc1-c1ccc(N)cc1 | C | 1528.6 |

OCCc1cn[nH]n1:

| ion formed | atom | deprotonation enthalpy (kJ/mol) |
| --- | --- | --- |
| OCCc1cn[n-]n1 | N | 1412.8 |
| [O-]CCc1cn[nH]n1 | O | 1546.6 |

N#CN1CCC(C(N)=O)CC1:

| ion formed | atom | deprotonation enthalpy (kJ/mol) |
| --- | --- | --- |
| N#CN1CCC(C([NH-])=O)CC1 | N | 1454.2 |
| N#CN1CC[C-](C(N)=O)CC1 | C | 1515.9 |